Reaction enthalpies from bond strengths (calculated, gas phase, 298.15 K, bond dissociation enthalpies in kcal/mol, from a machine-learned potential, ±0.5 kcal/mol)

N#CCC1C=C1B(O)O + ClCl -> N#CCC1(Cl)C=C1B(O)O + Cl: ΔH -32.0 kcal/mol
  broken: C-H in N#CCC1C=C1B(O)O 99.5, Cl-Cl in ClCl 57.8
  formed: C-Cl in N#CCC1(Cl)C=C1B(O)O 86.3, H-Cl in Cl 103.0

NCC1C=C1 + Br -> NBr + CC1C=C1: ΔH 19.4 kcal/mol
  broken: N-C in NCC1C=C1 81.2, Br-H in Br 87.2
  formed: N-Br in NBr 52.1, C-H in CC1C=C1 96.9

NCC1C=C1B(O)O + Br -> OB(O)C1=CC1Br + CN: ΔH 7.9 kcal/mol
  broken: C-C in NCC1C=C1B(O)O 84.3, Br-H in Br 87.2
  formed: C-Br in OB(O)C1=CC1Br 70.9, C-H in CN 92.7

NCC1C=C1C(=O)O + O -> NCC1C=C1O + O=CO: ΔH 17.8 kcal/mol
  broken: C-C in NCC1C=C1C(=O)O 102.2, O-H in O 118.6
  formed: C-O in NCC1C=C1O 104.6, C-H in O=CO 98.4

NCC1C=C1C=O + S -> NCC1C=C1S + C=O: ΔH 8.7 kcal/mol
  broken: C-C in NCC1C=C1C=O 92.3, S-H in S 90.9
  formed: C-S in NCC1C=C1S 86.4, C-H in C=O 88.1